# Enthalpies of isomers (calculated, isolated molecules, 298.15 K)

## C15H21N5O3 (±0.3 kcal/mol)

| isomer | relative enthalpy (kcal/mol) |
| --- | --- |
| COC(=O)N(C)/C=C\c1ncnc(NC(=O)C2CCCCC2)n1 | 5.7 |
| COC(=O)N(C)/C=C/c1ncnc(NC(=O)C2CCCCC2)n1 | 0.0 |

## C4H7BrF2 (±0.3 kcal/mol)

| isomer | relative enthalpy (kcal/mol) |
| --- | --- |
| FCC[C@H](Br)CF | 8.8 |
| FCCC[C@H](F)Br | 8.7 |
| FC(F)CCCBr | 0.0 |

## C9H13NO (±0.2 kcal/mol)

| isomer | relative enthalpy (kcal/mol) |
| --- | --- |
| C=C[C@H]1C(=O)N[C@H]1C1CCC1 | 0.5 |
| C=C[C@H]1C(=O)N[C@@H]1C1CCC1 | 0.0 |

## C16H15N3O3S2 (±1 kcal/mol)

| isomer | relative enthalpy (kcal/mol) |
| --- | --- |
| CC(=O)c1cc(CCc2cccs2)c2ncnc(S(N)(=O)=O)c2c1 | 0.0 |
| Cc1ccc(C#C[C@]2([C@H](O)/C(=N\O)c3nncs3)OCCS2)cc1 | 96.6 |

## C10H19NO (±0.5 kcal/mol)

| isomer | relative enthalpy (kcal/mol) |
| --- | --- |
| C=C[C@@H](CN)C[C@H](C=C)COC | 67.0 |
| C=C[C@H](CO)C[C@H](C=C)N(C)C | 66.8 |
| CC[C@H]1CCCC[C@@H]1NC(C)=O | 2.6 |
| CC(C)[C@H]1CCCC[C@@H]1C(N)=O | 0.0 |
| CC(C)[C@H]1CCC[C@@H](C(N)=O)C1 | 0.2 |
| CC(=O)N[C@H]1CCC[C@@H]1C(C)C | 6.8 |
| CC(C)(C)[C@H]1CCC[C@@H]1C(N)=O | 2.6 |
| C=C[C@H](CN)C[C@H](C=C)CCO | 58.4 |
| CC[C@H]1CCC[C@@H](NC(C)=O)C1 | 2.1 |
| CC(=O)[C@H]1CCCC[C@@H]1N(C)C | 28.9 |
| CC(=O)[C@H]1CCC[C@H](N(C)C)C1 | 29.9 |
| CC(C)(C)[C@H]1CC[C@@H](C(N)=O)C1 | 3.0 |

## C9H10N2O4 (±0.7 kcal/mol)

| isomer | relative enthalpy (kcal/mol) |
| --- | --- |
| COC/C(=N\O)c1ccc([N+](=O)[O-])cc1 | 65.5 |
| N[C@H](CC(=O)O)c1ccc([N+](=O)[O-])cc1 | 0.0 |
| O=[N+]([O-])c1ccc(C/C(CO)=N\O)cc1 | 54.0 |
| N[C@H](O)C(=O)Cc1ccc([N+](=O)[O-])cc1 | 15.8 |
| N[C@](O)(C=O)Cc1ccc([N+](=O)[O-])cc1 | 17.5 |
| Nc1ccc(CC(=O)[C@H](O)[N+](=O)[O-])cc1 | 15.4 |
| COc1ccc(C/C(=N\O)[N+](=O)[O-])cc1 | 67.7 |
| N[C@](O)(CC=O)c1ccc([N+](=O)[O-])cc1 | 16.8 |

## C5H10N2S (±0.4 kcal/mol)

| isomer | relative enthalpy (kcal/mol) |
| --- | --- |
| C1N[C@H]2CCS[C@H]2N1 | 0.0 |
| NN[C@]12CCS[C@H]1C2 | 36.4 |

## C7H6FN3O (±0.5 kcal/mol)

| isomer | relative enthalpy (kcal/mol) |
| --- | --- |
| N#Cc1nc(F)ncc1CCO | 0.0 |
| C=Cc1c(C)nnnc1C(=O)F | 40.0 |
| Fc1nc(Cn2cccc2)no1 | 29.8 |